Computed bonds broken and formed (isolated molecules, 298.15 K, bond dissociation enthalpies in kcal/mol, from a machine-learned potential, ±0.5 kcal/mol):

NCCNCO + BrBr -> OCNCCBr + NBr
Broken: C-N in NCCNCO 89.2, Br-Br in BrBr 46.0
Formed: C-Br in OCNCCBr 72.4, N-Br in NBr 52.1
ΔH = 135.2 - 124.5 = 10.7 kcal/mol